Conformers of O=C(O[C@@H]1Cc2cnccc21)[C@@H]1CN[C@H]2CCCC[C@H]21, calculated (gas phase, atoms numbered as in the SMILES, hydrogens last, ±0.4 kJ/mol)

conformer: shape | relative energy (kJ/mol)
- 1: O1-C2-O3-C4 3°; C2-O3-C4-C5 169°; O1-C2-C12-C13 18°; N14 on C15 axial; C12 on C20 equatorial | 0.00
- 2: O1-C2-O3-C4 3°; C2-O3-C4-C5 171°; O1-C2-C12-C13 27°; N14 on C15 axial; C12 on C20 equatorial | 0.43
- 3: O1-C2-O3-C4 -1°; C2-O3-C4-C5 174°; O1-C2-C12-C13 104°; N14 on C15 axial; C12 on C20 equatorial | 3.97
- 4: O1-C2-O3-C4 -1°; C2-O3-C4-C5 -77°; O1-C2-C12-C13 97°; N14 on C15 axial; C12 on C20 equatorial | 5.91
- 5: O1-C2-O3-C4 2°; C2-O3-C4-C5 172°; O1-C2-C12-C13 -100°; N14 on C15 axial; C12 on C20 equatorial | 6.38